## Bonds broken and formed, calculated (isolated molecules, 298.15 K, bond dissociation enthalpies in kJ/mol, from a machine-learned potential, ±2 kJ/mol)

O=C(O)CBCC(F)(F)F + S -> O=C(O)CBS + CC(F)(F)F; broken B-C in O=C(O)CBCC(F)(F)F 454, S-H in S 380; formed B-S in O=C(O)CBS 476, C-H in CC(F)(F)F 444; ΔH 834 - 920 = -86 kJ/mol

O=CBCO + O -> OBCO + C=O; broken B-C in O=CBCO 362, O-H in O 496; formed B-O in OBCO 644, C-H in C=O 368; ΔH 858 - 1012 = -154 kJ/mol

O=[N+]([O-])CBc1ccc([N+](=O)[O-])cc1 + O -> O=[N+]([O-])c1ccc(O)cc1 + BC[N+](=O)[O-]; broken C-B in O=[N+]([O-])CBc1ccc([N+](=O)[O-])cc1 499, O-H in O 496; formed C-O in O=[N+]([O-])c1ccc(O)cc1 472, B-H in BC[N+](=O)[O-] 442; ΔH 995 - 914 = 81 kJ/mol